Calculated positions (Å) and forces (eV/Å, ±0.009), distorted molecules. Atoms in the order of the SMILES, hydrogens last

C#C/C=C\O[C@@H](C=C)SC:

Energy above the relaxed shape: 0.22 eV

20
positions, forces
C 1.53 -1.81 2.83 0.00 -0.01 0.00
C 1.86 -0.84 2.19 0.00 0.00 0.00
C 2.27 0.31 1.45 0.00 0.01 0.00
C 1.69 0.68 0.30 -0.03 -0.03 0.00
O 0.70 -0.05 -0.26 0.03 0.01 0.01
C 0.05 0.55 -1.37 0.04 0.05 -0.05
C -0.85 -0.46 -2.00 0.02 0.00 0.03
C -1.09 -1.67 -1.50 0.01 0.02 -0.01
S -0.86 2.06 -0.91 -0.46 -0.44 0.15
C -2.06 1.28 0.25 3.26 3.48 2.86
H 1.25 -2.66 3.39 0.00 0.01 0.00
H 3.07 0.91 1.82 0.00 0.00 0.00
H 2.00 1.57 -0.24 0.00 0.01 -0.01
H 0.79 0.91 -2.09 0.03 -0.02 -0.01
H -1.33 -0.12 -2.91 -0.01 0.01 -0.02
H -0.62 -2.01 -0.59 0.00 0.00 0.01
H -1.77 -2.34 -2.01 0.00 -0.01 0.00
H -2.70 0.66 -0.19 -2.31 -2.26 -1.63
H -1.44 0.82 1.07 -0.68 0.06 -0.80
H -2.55 2.17 0.73 0.11 -0.88 -0.53

Bond to hydrogen, length, relaxed length, force on H away from its neighbour:
C1–H11 1.06 1.06 -0.01
C3–H12 1.07 1.07 0.00
C4–H13 1.09 1.09 0.01
C6–H14 1.09 1.09 0.02
C7–H15 1.08 1.08 0.02
C8–H16 1.08 1.08 0.01
C8–H17 1.08 1.08 0.01
C10–H18 0.99 1.09 3.62
C10–H19 1.13 1.09 -0.98
C10–H20 1.12 1.09 -0.97

COC(=O)[C@@H](C=O)/C=C/Br:

Energy above the relaxed shape: 2.68 eV

17
positions, forces
C 2.54 -1.47 0.12 2.39 5.68 4.66
O 1.40 -0.96 0.64 -4.51 -0.42 -0.10
C 0.83 0.10 -0.08 1.90 -4.81 4.99
O 1.53 0.77 -0.70 1.95 3.42 -4.23
C -0.43 0.32 0.52 -6.94 0.49 -1.22
C -0.53 1.73 1.01 2.97 1.41 -3.03
O -0.93 2.03 2.04 -2.46 0.74 4.87
C -1.54 0.44 -0.68 -0.72 -2.47 -0.53
C -2.67 -0.38 -0.74 2.41 2.13 0.49
Br -3.82 -0.36 -2.25 0.31 -0.01 0.44
H 3.22 -0.63 0.45 0.74 -0.89 -1.37
H 2.87 -2.21 0.70 0.82 -3.66 2.00
H 2.53 -1.61 -0.83 0.02 -1.03 -6.03
H -0.95 -0.42 1.24 1.82 1.11 -0.89
H -0.08 2.62 0.42 -0.36 -1.60 -0.49
H -1.19 0.96 -1.59 -0.38 -0.10 0.75
H -3.01 -0.97 0.10 0.03 0.03 -0.32

Bond to hydrogen, length, relaxed length, force on H away from its neighbour:
C1–H11 1.13 1.09 -0.62
C1–H12 1.00 1.08 4.15
C1–H13 0.96 1.08 6.12
C5–H14 1.16 1.08 -2.08
C6–H15 1.16 1.10 -1.12
C8–H16 1.10 1.09 -0.79
C9–H17 1.08 1.08 -0.27

CCC[C@@H](O)Cc1ccccc1:

Energy above the relaxed shape: 0.28 eV

28
positions, forces
C -1.04 2.81 -2.08 -2.44 3.89 -0.91
C -2.06 1.72 -2.09 0.04 -1.01 0.13
C -1.37 0.37 -1.94 -0.23 -0.36 0.02
C -0.58 0.22 -0.66 -0.02 0.00 0.00
O -1.47 0.47 0.42 -0.01 0.00 0.00
C 0.05 -1.17 -0.54 0.01 0.01 0.00
C 0.83 -1.32 0.74 0.00 -0.02 0.00
C 2.13 -0.82 0.85 0.01 0.02 -0.01
C 2.82 -0.90 2.05 0.02 -0.01 0.01
C 2.23 -1.48 3.16 0.00 0.00 0.00
C 0.94 -1.98 3.07 0.02 0.00 0.03
C 0.24 -1.90 1.87 -0.03 -0.01 0.00
H -0.33 2.78 -2.87 0.73 -0.43 -0.49
H -1.62 3.83 -2.30 1.16 -1.93 0.42
H -0.59 3.01 -1.14 0.57 -0.25 0.82
H -2.78 1.84 -1.28 0.07 0.07 0.01
H -2.63 1.71 -3.02 0.10 0.10 0.00
H -0.68 0.21 -2.78 -0.01 0.01 -0.01
H -2.11 -0.43 -1.97 0.03 -0.08 0.01
H 0.23 0.96 -0.63 0.01 -0.01 0.00
H -0.99 0.33 1.24 0.00 0.00 0.00
H 0.71 -1.32 -1.40 0.01 0.00 0.00
H -0.75 -1.91 -0.58 -0.01 -0.01 0.00
H 2.60 -0.37 -0.02 -0.01 -0.01 0.01
H 3.83 -0.51 2.11 -0.01 0.00 0.00
H 2.77 -1.54 4.10 0.00 0.00 -0.01
H 0.47 -2.43 3.93 0.00 0.01 -0.01
H -0.76 -2.29 1.80 0.01 0.00 0.00

Bond to hydrogen, length, relaxed length, force on H away from its neighbour:
C1–H13 1.06 1.10 0.86
C1–H14 1.19 1.08 -2.29
C1–H15 1.06 1.09 0.92
C2–H16 1.09 1.09 -0.03
C2–H17 1.09 1.09 -0.05
C3–H18 1.10 1.10 0.00
C3–H19 1.09 1.09 0.04
C4–H20 1.10 1.10 0.00
O5–H21 0.96 0.96 0.00
C6–H22 1.09 1.09 0.01
C6–H23 1.09 1.09 0.01
C8–H24 1.09 1.09 -0.02
C9–H25 1.08 1.08 -0.01
C10–H26 1.09 1.09 -0.01
C11–H27 1.08 1.08 -0.01
C12–H28 1.08 1.08 -0.01